# Isomers (computed, gas phase, 298.15 K, ±1 kJ/mol)

## C10H16

isomer	enthalpy above the lowest of these (kJ/mol)
C=C[C@@H]1CC[C@H](C=C)CC1	8
C=C[C@@H]1CC[C@@H](C=C)CC1	0

## C14H14FNO

isomer	enthalpy above the lowest of these (kJ/mol)
CC(=O)N[C@@H]1C=C[C@H](c2ccc(F)cc2)C=C1	1
CC(=O)N[C@@H]1C=C[C@@H](c2ccc(F)cc2)C=C1	0

## C13H26OSi

isomer	enthalpy above the lowest of these (kJ/mol)
CO[C@]1([Si](C)(C)C)[C@H](C)CC[C@@H]2C[C@@]21C	11
CO[C@]1([Si](C)(C)C)[C@@H](C)CC[C@H]2C[C@]21C	0
CO[C@]1([Si](C)(C)C)[C@H](C)CC[C@@H]2C[C@]21C	125
CO[C@]1([Si](C)(C)C)[C@H](C)CC[C@H]2C[C@]21C	5